## Calculated enthalpies of isomers of C9H12O (isolated molecules, 298.15 K, machine-learned potential, ±0.2 kcal/mol)

isomer	relative enthalpy (kcal/mol)
C#C/C=C\C(=O)CC(C)C	1.8
C#C/C=C/C(=O)CC(C)C	0.0